Bond strengths of FCCc1cccs1 (computed, gas phase, 298.15 K, ±0.02 eV):

bond: radicals formed | bond dissociation enthalpy (eV)
C-F: fluorine atom ([F]) + [CH2]Cc1cccs1 | 4.901
C-C: [CH2]F + [CH2]c1cccs1 | 3.340
C-C: [CH2]CF + [c]1cccs1 | 4.702
C-H: F[CH]Cc1cccs1 + hydrogen atom ([H]) | 4.331
C-H: FC[CH]c1cccs1 + hydrogen atom ([H]) | 3.743
C-H: FCCc1[c]ccs1 + hydrogen atom ([H]) | 5.005
C-H: FCCc1c[c]cs1 + hydrogen atom ([H]) | 5.007
C-H: FCCc1cc[c]s1 + hydrogen atom ([H]) | 5.108